Computed conformers (isolated molecules, atoms numbered as in the SMILES, hydrogens last, ±0.4 kJ/mol):

CN(C)[C@@]1(CN)CS[C@@H](OC(F)(F)F)C[C@@H]1CCO:

conformer  shape                                                                                                                                                                           relative energy (kJ/mol)
1          C1-N2-C4-C5 -46°; N2-C4-C5-N6 87°; C4-C5-N6-H28 85°; S8-C9-O10-C11 -101°; C9-O10-C11-F12 177°; N2 on C4 equatorial; C5 on C4 axial; O10 on C9 axial; C17 on C16 equatorial      0.00
2          C1-N2-C4-C5 -168°; N2-C4-C5-N6 84°; C4-C5-N6-H28 -52°; S8-C9-O10-C11 -90°; C9-O10-C11-F12 -66°; hydrogen bond O19-H···N2 1.87 Å                                                 8.14
3          C1-N2-C4-C5 -170°; N2-C4-C5-N6 -163°; C4-C5-N6-H28 175°; S8-C9-O10-C11 -100°; C9-O10-C11-F12 -65°; N2 on C4 equatorial; C5 on C4 axial; O10 on C9 axial; C17 on C16 equatorial  8.85
4          C1-N2-C4-C5 73°; N2-C4-C5-N6 -178°; C4-C5-N6-H28 92°; S8-C9-O10-C11 -91°; C9-O10-C11-F12 174°                                                                                   13.98
5          C1-N2-C4-C5 -76°; N2-C4-C5-N6 153°; C4-C5-N6-H28 -66°; S8-C9-O10-C11 -119°; C9-O10-C11-F12 -180°; N2 on C4 axial; C5 on C4 equatorial; O10 on C9 equatorial; C17 on C16 axial   15.64

CN(C)[C@@]1(CN)CS[C@H](OC(F)(F)F)C[C@H]1CCO:

conformer  shape                                                                                                                                                                                                          relative energy (kJ/mol)
1          C1-N2-C4-C5 53°; N2-C4-C5-N6 -84°; C4-C5-N6-H28 -155°; S8-C9-O10-C11 111°; C9-O10-C11-F12 -179°; N2 on C4 equatorial; C5 on C4 axial; O10 on C9 equatorial; C17 on C16 axial; hydrogen bond O19-H···N2 1.81 Å  0.00
2          C1-N2-C4-C5 -74°; N2-C4-C5-N6 -176°; C4-C5-N6-H28 88°; S8-C9-O10-C11 101°; C9-O10-C11-F12 64°; N2 on C4 axial; C5 on C4 equatorial; O10 on C9 axial; C17 on C16 equatorial; hydrogen bond N6-H···O19 2.16 Å    1.37
3          C1-N2-C4-C5 56°; N2-C4-C5-N6 -175°; C4-C5-N6-H28 -76°; S8-C9-O10-C11 101°; C9-O10-C11-F12 -56°; N2 on C4 axial; C5 on C4 equatorial; O10 on C9 axial; C17 on C16 equatorial                                    6.86
4          C1-N2-C4-C5 55°; N2-C4-C5-N6 -177°; C4-C5-N6-H28 82°; S8-C9-O10-C11 100°; C9-O10-C11-F12 -57°; N2 on C4 axial; C5 on C4 equatorial; O10 on C9 axial; C17 on C16 equatorial                                     7.01
5          C1-N2-C4-C5 -69°; N2-C4-C5-N6 -80°; C4-C5-N6-H28 158°; S8-C9-O10-C11 100°; C9-O10-C11-F12 62°; N2 on C4 equatorial; C5 on C4 axial; O10 on C9 equatorial; C17 on C16 axial                                     14.46

C[C@@H](CC(F)F)OC(=O)CC1CCC1:

conformer  shape                                                                                       relative energy (kJ/mol)
1          C1-C2-C3-C4 -178°; C2-C3-C4-F5 -179°; C1-C2-O7-C8 81°; C2-O7-C8-O9 1°; O7-C8-C10-C11 177°   0.00
2          C1-C2-C3-C4 180°; C2-C3-C4-F5 168°; C1-C2-O7-C8 145°; C2-O7-C8-O9 -3°; O7-C8-C10-C11 -177°  1.51
3          C1-C2-C3-C4 -178°; C2-C3-C4-F5 -179°; C1-C2-O7-C8 79°; C2-O7-C8-O9 1°; O7-C8-C10-C11 -176°  3.10
4          C1-C2-C3-C4 178°; C2-C3-C4-F5 178°; C1-C2-O7-C8 84°; C2-O7-C8-O9 -3°; O7-C8-C10-C11 -45°    3.15
5          C1-C2-C3-C4 -110°; C2-C3-C4-F5 60°; C1-C2-O7-C8 165°; C2-O7-C8-O9 0°; O7-C8-C10-C11 170°    4.92

CC(C)c1nc(CO)ccc1/N=N/c1nccnc1C(F)(F)F:

conformer  shape                                                                                                                          relative energy (kJ/mol)
1          C1-C2-C4-N5 86°; N5-C6-C7-O8 -2°; C6-C7-O8-H33 2°; C10-C11-N12-N13 -9°; N12-N13-C14-N15 34°; hydrogen bond O8-H···N5 1.98 Å    0.00
2          C1-C2-C4-N5 52°; N5-C6-C7-O8 1°; C6-C7-O8-H33 -1°; C10-C11-N12-N13 10°; N12-N13-C14-N15 132°; hydrogen bond O8-H···N5 1.98 Å   1.93
3          C1-C2-C4-N5 -118°; N5-C6-C7-O8 -3°; C6-C7-O8-H33 4°; C10-C11-N12-N13 9°; N12-N13-C14-N15 -32°; hydrogen bond O8-H···N5 1.98 Å  3.89
4          C1-C2-C4-N5 81°; N5-C6-C7-O8 3°; C6-C7-O8-H33 -3°; C10-C11-N12-N13 -152°; N12-N13-C14-N15 38°; hydrogen bond O8-H···N5 1.98 Å  11.51

C(=N/c1ncccn1)/c1ccc2[nH]nnc2c1:

conformer  shape                                relative energy (kJ/mol)
1          C1-N2-C3-N4 113°; N2-C1-C9-C10 -26°  0.00
2          C1-N2-C3-N4 -76°; N2-C1-C9-C10 153°  0.04

N[C@@H](c1ccccc1)C(F)F:

conformer  shape                                                    relative energy (kJ/mol)
1          H12-N1-C2-C3 56°; N1-C2-C3-C4 37°; N1-C2-C9-F10 176°     0.00
2          H12-N1-C2-C3 59°; N1-C2-C3-C4 44°; N1-C2-C9-F10 176°     6.36
3          H12-N1-C2-C3 -58°; N1-C2-C3-C4 -124°; N1-C2-C9-F10 -57°  7.26
4          H12-N1-C2-C3 -64°; N1-C2-C3-C4 48°; N1-C2-C9-F10 -55°    11.88
5          H12-N1-C2-C3 -41°; N1-C2-C3-C4 -124°; N1-C2-C9-F10 65°   15.35